Deprotonation enthalpies, computed (isolated molecules, 298.15 K, machine-learned potential, ±0.5 kcal/mol)

**CC(=O)c1ccc(C(N)=O)cc1**

ion formed: atom; deprotonation enthalpy (kcal/mol)
CC(=O)c1ccc(C([NH-])=O)cc1: N; 348.3
[CH2-]C(=O)c1ccc(C(N)=O)cc1: C; 357.0

**O=C(OCO)OC[N+](=O)[O-]**

O=C(O[CH-][N+](=O)[O-])OCO: C; 340.8

**Nc1cccc(Br)c1**

[NH-]c1cccc(Br)c1: N; 359.1